# Reaction thermochemistry, calculated (gas phase, 298.15 K, from a machine-learned potential, ±0.04 eV)

reaction: type | ΔH (eV)
- CC(=O)c1c[nH]c2cc(S(C)(=O)=O)ccc12 + CO ⇌ COC(C)(O)c1c[nH]c2cc(S(C)(=O)=O)ccc12: addition of methanol to the carbonyl group | -0.284
- CC(=O)c1c[nH]c2cc(S(C)(=O)=O)ccc12 + ClCl ⇌ CC(=O)c1c[nH]c2cc(S(=O)(=O)CCl)ccc12 + Cl: chlorination of a saturated carbon | -1.021